Electron affinities of radicals, computed (gas phase, 298.15 K, from a machine-learned potential, ±1.9 kJ/mol)

radical: anion | electron affinity (kJ/mol)
- CC(C)(C)CCC[NH]: CC(C)(C)CCC[NH-] | 73.1
- CC(C)(C)CC[NH]: CC(C)(C)CC[NH-] | 79.0
- CC(C)C[CH]C(N)=O: CC(C)C[CH-]C(N)=O | 144.3
- CC(C)(C)C[CH]C(=O)O: CC(C)(C)C[CH-]C(=O)O | 172.0
- CC(C)(C)CCC[O]: CC(C)(C)CCC[O-] | 185.3
- CC(C)CCC([NH])=O: CC(C)CCC([NH-])=O | 279.2
- CC(C)(C)CCC([O])=O: CC(C)(C)CCC(=O)[O-] | 327.8